**Calculated proton affinities of O=CC1CN1CF (gas phase, 298.15 K, ±1.8 kJ/mol)**

ion formed: atom, proton affinity (kJ/mol)
- O=CC1C[NH+]1CF: N, 873.4
- [OH+]=CC1CN1CF: O, 803.6